Calculated reaction energies (gas phase, 298.15 K, ±0.03 eV)

reaction: type, heat of reaction (eV), Gibbs energy of reaction (eV)
- NC(=O)N1CCOC(C2CC2)C1 + water (O) -> ammonia (N) + O=C(O)N1CCOC(C2CC2)C1: hydrolysis of the C(=O)-N bond, -0.082, -0.088
- NC(=O)N1CCOC(C2CC2)C1 + hydrogen ([H][H]) -> CCCC1CN(C(N)=O)CCO1: opening of the three-membered ring with hydrogen, -1.573, -1.250
- NC(=O)N1CCOC(C2CC2)C1 + hydrogen ([H][H]) -> CC(C)C1CN(C(N)=O)CCO1: opening of the three-membered ring with hydrogen, -1.615, -1.268
- NC(=O)N1CCOC(C2CC2)C1 + chlorine (ClCl) -> NC(=O)N1CCOC(C2CC2Cl)C1 + hydrogen chloride (Cl): chlorination of a saturated carbon, -1.228, -1.200
- NC(=O)N1CCOC(Cc2ccccc2)C1 + chlorine (ClCl) -> NC(=O)N1CCOC(Cc2ccccc2)C1Cl + hydrogen chloride (Cl): chlorination of a saturated carbon, -1.398, -1.348
- NC(=O)N1CCOC(Cc2ccccc2)C1 + methane (C) -> CC1CN(C(N)=O)CCO1 + toluene (Cc1ccccc1): exchange of groups with methane, 0.156, 0.022
- NC(=O)N1CCOC(Cc2ccccc2)C1 + chlorine (ClCl) -> NC(=O)N1CCOC(Cc2ccc(Cl)cc2)C1 + hydrogen chloride (Cl): chlorination of the aromatic ring, -1.232, -1.202
- NC(=O)N1CCOC(Cc2ccccc2)C1 + nitric acid (O[N+](=O)[O-]) -> NC(=O)N1CCOC(Cc2ccc([N+](=O)[O-])cc2)C1 + water (O): nitration of the aromatic ring with nitric acid, -1.306, -1.219
- NC(=O)N1CCOC(F)C1 + water (O) -> ammonia (N) + O=C(O)N1CCOC(F)C1: hydrolysis of the C(=O)-N bond, -0.083, -0.073
- NC(=O)N1CCOC(F)C1 + chlorine (ClCl) -> NC(=O)N1CC(F)OCC1Cl + hydrogen chloride (Cl): chlorination of a saturated carbon, -1.422, -1.384
- NC(=O)N1CCOC(F)C1 + chlorine (ClCl) -> NC(=O)N1CCOC(F)(Cl)C1 + hydrogen chloride (Cl): chlorination of a saturated carbon, -1.362, -1.313